# Reaction energies (computed, gas phase, 298.15 K, machine-learned potential, ±0.7 kcal/mol)

reaction                                                                                           type                                             ΔH (kcal/mol)
COc1ccccc1SC + chlorine, ClCl → COc1cccc(Cl)c1SC + hydrogen chloride, Cl                           chlorination of the aromatic ring                -27.3
COc1ccccc1SC + chlorine, ClCl → COc1c(Cl)cccc1SC + hydrogen chloride, Cl                           chlorination of the aromatic ring                -26.9
CSc1ccnc(-c2ccccc2)c1 + chlorine, ClCl → ClCSc1ccnc(-c2ccccc2)c1 + hydrogen chloride, Cl           chlorination of a saturated carbon               -25.6
CSc1ccnc(-c2ccccc2)c1 + nitric acid, O[N+](=O)[O-] → CSc1ccnc(-c2ccccc2[N+](=O)[O-])c1 + water, O  nitration of the aromatic ring with nitric acid  -25.8
C[Si](C)(C)C=CC#N + water, O → C[Si](C)(C)CC(O)C#N                                                 addition of water to the C=C bond                -6.5
C[Si](C)(C)C=CC#N + hydrogen, [H][H] → C[Si](C)(C)CCC#N                                            hydrogenation of the C=C bond                    -28.5
O=C(O)C1CCCC(Cl)C1 + water, O → O=C(O)C1CCCC(O)C1 + hydrogen chloride, Cl                          exchange of chlorine for hydroxyl                5.7
O=C(O)C1CCCC(Cl)C1 + chlorine, ClCl → O=C(O)C1CCCC(Cl)(Cl)C1 + hydrogen chloride, Cl               chlorination of a saturated carbon               -28.8